# Conformers (calculated, gas phase, atoms numbered as in the SMILES, hydrogens last, ±0.4 kJ/mol)

## NC(=O)[C@H]1N[C@@H]1F

{"conformer": "1", "shape": "H8-N1-C2-O3 -179°; N1-C2-C4-N5 161°", "delta_e_kj_per_mol": 0.00}
{"conformer": "2", "shape": "H8-N1-C2-O3 -7°; N1-C2-C4-N5 -9°", "delta_e_kj_per_mol": 5.93}
{"conformer": "3", "shape": "H8-N1-C2-O3 11°; N1-C2-C4-N5 -27°", "delta_e_kj_per_mol": 26.68}

## NC(=O)[C@H]1N[C@@H]1N

{"conformer": "1", "shape": "H8-N1-C2-O3 -7°; N1-C2-C4-N5 -7°; N5-C6-N7-H13 -143°", "delta_e_kj_per_mol": 0.00}
{"conformer": "2", "shape": "H8-N1-C2-O3 -7°; N1-C2-C4-N5 161°; N5-C6-N7-H13 89°; hydrogen bond N5-H···O3 2.29 Å", "delta_e_kj_per_mol": 0.30}
{"conformer": "3", "shape": "H8-N1-C2-O3 -167°; N1-C2-C4-N5 -10°; N5-C6-N7-H13 -47°", "delta_e_kj_per_mol": 7.08}
{"conformer": "4", "shape": "H8-N1-C2-O3 12°; N1-C2-C4-N5 -33°; N5-C6-N7-H13 -38°", "delta_e_kj_per_mol": 23.63}

## NC(=O)[C@H]1N[C@H]1c1ccc(F)cc1

{"conformer": "1", "shape": "H14-N1-C2-O3 174°; N1-C2-C4-N5 5°; N5-C6-C7-C8 -40°", "delta_e_kj_per_mol": 0.00}
{"conformer": "2", "shape": "H14-N1-C2-O3 -8°; N1-C2-C4-N5 176°; N5-C6-C7-C8 -175°; hydrogen bond N5-H···O3 2.27 Å", "delta_e_kj_per_mol": 9.40}
{"conformer": "3", "shape": "H14-N1-C2-O3 155°; N1-C2-C4-N5 -25°; N5-C6-C7-C8 -36°", "delta_e_kj_per_mol": 23.49}
{"conformer": "4", "shape": "H14-N1-C2-O3 -8°; N1-C2-C4-N5 16°; N5-C6-C7-C8 -49°", "delta_e_kj_per_mol": 25.22}

## NC(=O)[C@H]1N[C@@H]1c1ccc(F)cc1

{"conformer": "1", "shape": "H14-N1-C2-O3 -176°; N1-C2-C4-N5 161°; N5-C6-C7-C8 -12°; hydrogen bond N5-H···O3 2.28 Å", "delta_e_kj_per_mol": 0.00}
{"conformer": "2", "shape": "H14-N1-C2-O3 -169°; N1-C2-C4-N5 -7°; N5-C6-C7-C8 -117°", "delta_e_kj_per_mol": 8.87}

## N[C@H]1N[C@H]1B(O)O

{"conformer": "1", "shape": "H8-N1-C2-N3 80°; N3-C4-B5-O6 49°; C4-B5-O6-H13 11°; C4-B5-O7-H14 180°; hydrogen bond O6-H···N1 1.94 Å", "delta_e_kj_per_mol": 0.00}
{"conformer": "2", "shape": "H8-N1-C2-N3 84°; N3-C4-B5-O6 1°; C4-B5-O6-H13 4°; C4-B5-O7-H14 180°; hydrogen bond O6-H···N3 2.27 Å", "delta_e_kj_per_mol": 4.93}
{"conformer": "3", "shape": "H8-N1-C2-N3 72°; N3-C4-B5-O6 52°; C4-B5-O6-H13 5°; C4-B5-O7-H14 3°; hydrogen bond O6-H···N1 1.95 Å", "delta_e_kj_per_mol": 12.59}

## N[C@H]1N[C@@H]1B(O)O

{"conformer": "1", "shape": "H8-N1-C2-N3 96°; N3-C4-B5-O6 -5°; C4-B5-O6-H13 6°; C4-B5-O7-H14 180°; hydrogen bond O6-H···N3 2.19 Å", "delta_e_kj_per_mol": 0.00}
{"conformer": "2", "shape": "H8-N1-C2-N3 -33°; N3-C4-B5-O6 -22°; C4-B5-O6-H13 -179°; C4-B5-O7-H14 0°", "delta_e_kj_per_mol": 8.16}
{"conformer": "3", "shape": "H8-N1-C2-N3 -26°; N3-C4-B5-O6 160°; C4-B5-O6-H13 -2°; C4-B5-O7-H14 -178°", "delta_e_kj_per_mol": 11.61}